Calculated bond strengths of CC(C)(C)CCc1cccc(CN)c1 (isolated molecules, 298.15 K, ±2 kJ/mol):

bond: radicals formed, bond dissociation enthalpy (kJ/mol)
- C-H: CC(C)(C)CCc1[c]ccc(CN)c1 + hydrogen atom ([H]), 471.8
- C-H: CC(C)(C)CCc1cc[c]c(CN)c1 + hydrogen atom ([H]), 471.4
- C-H: CC(C)(C)CCc1c[c]cc(CN)c1 + hydrogen atom ([H]), 469.9
- C-H: CC(C)(C)CCc1[c]c(CN)ccc1 + hydrogen atom ([H]), 469.9
- C-C: [CH2]CC(C)(C)C + NCc1c[c]ccc1, 427.7
- C-H: [CH2]C(C)(C)CCc1cccc(CN)c1 + hydrogen atom ([H]), 426.4
- N-H: CC(C)(C)CCc1cccc(C[NH])c1 + hydrogen atom ([H]), 419.9
- C-H: CC(C)(C)[CH]Cc1cccc(CN)c1 + hydrogen atom ([H]), 416.5
- C-C: CC(C)(C)CCc1c[c]ccc1 + [CH2]N, 397.3
- C-H: CC(C)(C)C[CH]c1cccc(CN)c1 + hydrogen atom ([H]), 366.1
- C-C: tert-butyl radical (C[C](C)C) + [CH2]Cc1cccc(CN)c1, 362.0
- C-C: methyl radical ([CH3]) + C[C](C)CCc1cccc(CN)c1, 359.9
- C-H: CC(C)(C)CCc1cccc([CH]N)c1 + hydrogen atom ([H]), 335.7
- C-C: [CH2]C(C)(C)C + [CH2]c1cccc(CN)c1, 322.8
- C-N: [CH2]c1cccc(CCC(C)(C)C)c1 + amino radical ([NH2]), 305.7